Reaction enthalpies from bond strengths (computed, gas phase, 298.15 K, bond dissociation enthalpies in kJ/mol, ±1.8 kJ/mol):

FCC#CCBr + hydrogen fluoride (F) → fluorine (FF) + CC#CCBr: ΔH 434.8 kJ/mol
  broken: F-C in FCC#CCBr 404.7, F-H in hydrogen fluoride (F) 570.3
  formed: F-F in fluorine (FF) 160.4, C-H in CC#CCBr 379.8

FCC#CCS + hydrogen chloride (Cl) → SCC#CCl + fluoromethane (CF): ΔH 64.8 kJ/mol
  broken: C-C in FCC#CCS 515.7, Cl-H in hydrogen chloride (Cl) 431.1
  formed: C-Cl in SCC#CCl 459.3, C-H in fluoromethane (CF) 422.7

N#CCC#CCC#N + ammonia (N) → N#CCC#CCN + hydrogen cyanide (C#N): ΔH 49.9 kJ/mol
  broken: C-C in N#CCC#CCC#N 440.0, N-H in ammonia (N) 448.6
  formed: C-N in N#CCC#CCN 310.4, C-H in hydrogen cyanide (C#N) 528.3